## Bonds broken and formed, calculated (gas phase, 298.15 K, bond dissociation enthalpies in kJ/mol, from a machine-learned potential, ±2 kJ/mol)

CN(C)N1CCC(C2CC2)CC1 + [H][H] -> CNC + C1CC(C2CC2)CCN1: ΔH -139.3 kJ/mol
  broken: N-N in CN(C)N1CCC(C2CC2)CC1 216.3, H-H in [H][H] 435.4
  formed: N-H in CNC 392.6, N-H in C1CC(C2CC2)CCN1 398.4

CC(CO)P(C)(C)=O + S -> OCS + CCP(C)(C)=O: ΔH 29.0 kJ/mol
  broken: C-C in CC(CO)P(C)(C)=O 363.5, S-H in S 380.5
  formed: C-S in OCS 304.6, C-H in CCP(C)(C)=O 410.4